**Molecules in contact, computed (gas phase, best geometry found, against the relaxed molecules far apart, ±0.004 eV)**

pair: interaction energy (eV)
CCC#[N+][O-] with methylamine (CN): -0.221
O=CC(=O)CCl with uracil (O=c1cc[nH]c(=O)[nH]1): -0.394
C[C@@H]1CNC1=O with thiophene (c1ccsc1): -0.210

17
CCC#[N+][O-] and CN, interaction energy -0.221 eV
C 2.17 -0.15 0.39
C 1.71 1.10 -0.37
C 0.68 0.77 -1.35
N -0.21 0.30 -1.93
O -1.14 -0.17 -2.55
H 2.89 0.13 1.15
H 1.32 -0.64 0.85
H 2.65 -0.85 -0.30
H 1.29 1.83 0.32
H 2.55 1.58 -0.88
C -2.19 -0.06 0.86
N -1.38 -1.22 0.47
H -1.84 0.82 0.31
H -3.26 -0.17 0.66
H -2.05 0.14 1.92
H -1.50 -1.40 -0.51
H -1.70 -2.04 0.96

21
O=CC(=O)CCl and O=c1cc[nH]c(=O)[nH]1, interaction energy -0.394 eV
O 2.55 2.98 0.96
C 2.47 1.79 0.83
C 1.52 0.93 1.65
O 1.65 -0.27 1.65
C 0.50 1.70 2.45
Cl -0.72 0.63 3.15
H 3.10 1.21 0.12
H 1.00 2.24 3.26
H 0.02 2.43 1.81
O -1.73 -2.96 0.45
C -1.41 -2.16 -0.40
C -1.55 -2.35 -1.83
C -1.16 -1.37 -2.67
N -0.63 -0.19 -2.21
C -0.47 0.09 -0.87
O -0.00 1.15 -0.49
N -0.87 -0.91 -0.04
H -1.96 -3.28 -2.19
H -1.24 -1.46 -3.75
H -0.35 0.54 -2.84
H -0.74 -0.75 0.96

22
C[C@@H]1CNC1=O and c1ccsc1, interaction energy -0.210 eV
C 0.11 -2.09 -2.83
C 0.86 -1.52 -1.65
C 0.38 -1.91 -0.23
N 0.01 -0.51 -0.03
C 0.45 -0.09 -1.25
O 0.49 0.99 -1.79
H -0.97 -2.01 -2.66
H 0.35 -3.14 -2.98
H 0.35 -1.54 -3.73
H 1.94 -1.61 -1.78
H -0.47 -2.60 -0.22
H 1.16 -2.26 0.45
H -0.35 0.00 0.76
C -1.00 2.45 1.25
C -1.32 1.72 2.43
C -0.21 1.37 3.15
S 1.22 1.92 2.39
C 0.35 2.62 1.10
H -1.72 2.80 0.53
H -2.33 1.48 2.74
H -0.17 0.83 4.08
H 0.87 3.08 0.28